**Vibrations, calculated (gas phase, harmonic)**

CC[C@H]1CC[C@H](OCc2cnc(SCNC)c(O)c2)[C@@H](F)[C@@H](O)N1, C16H26FN3O3S:

Frequencies (harmonic, cm-1): 15, 23, 38, 48, 56, 60, 75, 102, 110, 120, 124, 152, 169, 182, 206, 221, 230, 232, 244, 254, 273, 277, 294, 303, 314, 333, 348, 361, 407, 415, 427, 449, 468, 481, 490, 499, 535, 575, 582, 611, 625, 667, 687, 713, 741, 755, 766, 774, 803, 832, 849, 870, 876, 906, 931, 934, 939, 948, 992, 998, 1003, 1019, 1032, 1044, 1060, 1082, 1090, 1096, 1104, 1107, 1133, 1146, 1148, 1169, 1183, 1187, 1192, 1197, 1228, 1229, 1246, 1255, 1274, 1278, 1293, 1304, 1313, 1325, 1329, 1342, 1344, 1348, 1364, 1371, 1385, 1394, 1398, 1412, 1413, 1419, 1424, 1436, 1449, 1455, 1482, 1489, 1490, 1496, 1496, 1504, 1506, 1507, 1509, 1514, 1530, 1533, 1606, 1648, 2978, 2996, 2999, 3003, 3018, 3018, 3042, 3044, 3051, 3053, 3073, 3074, 3084, 3087, 3092, 3098, 3113, 3114, 3129, 3130, 3160, 3193, 3494, 3519, 3647, 3806
Zero-point energy: 1113 kJ/mol
Entropy at 298.15 K (vibrations below 60 cm^-1 counted as 60): 694.8 J/(mol K)
Rotational constants (GHz): 0.334, 0.146, 0.124

CN(C)C/C(O)=C\Br, C5H10BrNO:

Frequencies (harmonic, cm-1): 54, 88, 137, 200, 210, 253, 270, 355, 396, 407, 420, 476, 582, 692, 766, 769, 882, 908, 1010, 1064, 1072, 1125, 1173, 1194, 1213, 1288, 1308, 1314, 1375, 1406, 1447, 1472, 1492, 1494, 1509, 1510, 1521, 1730, 2970, 2975, 3013, 3068, 3087, 3088, 3132, 3134, 3242, 3591
Zero-point energy: 394 kJ/mol
Entropy at 298.15 K (vibrations below 60 cm^-1 counted as 60): 406.1 J/(mol K)
Rotational constants (GHz): 2.599, 0.626, 0.561

O=[N+]([O-])[C@H]1C[N@]1[C@H]1CO1, C4H6N2O3:

Frequencies (harmonic, cm-1): 46, 99, 141, 205, 265, 330, 459, 512, 582, 677, 721, 799, 838, 880, 919, 929, 1005, 1064, 1083, 1116, 1130, 1144, 1161, 1177, 1209, 1260, 1307, 1384, 1410, 1437, 1488, 1537, 1621, 3119, 3136, 3177, 3219, 3232, 3251
Zero-point energy: 293 kJ/mol
Entropy at 298.15 K (vibrations below 60 cm^-1 counted as 60): 372.3 J/(mol K)
Rotational constants (GHz): 3.587, 1.118, 0.975

O=[N+]([O-])[C@H]1C[N@@]1[C@@H]1CO1, C4H6N2O3:

Frequencies (harmonic, cm-1): 36, 62, 181, 211, 293, 336, 434, 457, 574, 677, 731, 790, 855, 882, 918, 941, 998, 1050, 1077, 1110, 1130, 1145, 1162, 1170, 1177, 1297, 1321, 1376, 1397, 1423, 1497, 1523, 1617, 3125, 3127, 3153, 3229, 3230, 3235
Zero-point energy: 293 kJ/mol
Entropy at 298.15 K (vibrations below 60 cm^-1 counted as 60): 373.5 J/(mol K)
Rotational constants (GHz): 2.975, 1.341, 1.125

O=C(CCF)/N=C/c1ccco1, C8H8FNO2:

Frequencies (harmonic, cm-1): 33, 54, 65, 101, 112, 151, 187, 241, 311, 322, 392, 525, 582, 608, 653, 679, 770, 788, 818, 850, 900, 903, 928, 974, 1019, 1030, 1052, 1094, 1099, 1113, 1158, 1184, 1230, 1249, 1276, 1312, 1349, 1384, 1434, 1441, 1472, 1514, 1527, 1622, 1660, 1751, 3058, 3082, 3087, 3099, 3141, 3264, 3276, 3292
Zero-point energy: 396 kJ/mol
Entropy at 298.15 K (vibrations below 60 cm^-1 counted as 60): 448.1 J/(mol K)
Rotational constants (GHz): 3.677, 0.309, 0.292

CC(=O)C(C)(C)CC(N)=O, C7H13NO2:

Frequencies (harmonic, cm-1): 36, 58, 127, 158, 176, 214, 241, 266, 275, 321, 332, 364, 368, 437, 462, 552, 562, 613, 631, 687, 756, 871, 897, 940, 962, 972, 994, 1021, 1061, 1103, 1157, 1176, 1208, 1272, 1323, 1335, 1396, 1401, 1403, 1429, 1469, 1478, 1484, 1492, 1498, 1510, 1519, 1625, 1748, 1758, 3036, 3043, 3051, 3070, 3117, 3118, 3122, 3125, 3127, 3129, 3166, 3583, 3727
Zero-point energy: 518 kJ/mol
Entropy at 298.15 K (vibrations below 60 cm^-1 counted as 60): 436.8 J/(mol K)
Rotational constants (GHz): 1.872, 1.054, 0.879